Relaxed molecules: calculated positions (Å); atoms in the order of the SMILES, hydrogens last

# F/C=C/CBr

atom x y z
F1 -2.15 0.18 -1.43
C2 -1.15 0.46 -0.59
C3 -0.13 -0.36 -0.42
C4 0.98 -0.02 0.50
Br5 1.02 -1.25 2.03
H6 -1.29 1.41 -0.08
H7 -0.09 -1.29 -0.97
H8 0.87 0.98 0.93
H9 1.95 -0.12 0.04

# CSC[C@@H](CC=O)c1ccc(Cl)cc1

atom x y z
C1 2.83 0.10 -0.25
S2 2.30 -1.35 0.67
C3 0.86 -0.73 1.56
C4 -0.47 -0.83 0.81
C5 -1.63 -0.44 1.72
C6 -1.94 -1.46 2.79
O7 -1.39 -2.53 2.90
C8 -0.46 -0.01 -0.46
C9 -0.49 1.39 -0.41
C10 -0.41 2.14 -1.57
C11 -0.30 1.50 -2.80
Cl12 -0.19 2.43 -4.25
C13 -0.27 0.11 -2.87
C14 -0.35 -0.63 -1.70
H15 2.93 0.96 0.42
H16 3.81 -0.14 -0.66
H17 2.15 0.35 -1.06
H18 1.06 0.30 1.86
H19 0.80 -1.34 2.47
H20 -0.60 -1.88 0.53
H21 -2.55 -0.30 1.15
H22 -1.45 0.51 2.22
H23 -2.75 -1.18 3.48
H24 -0.57 1.90 0.54
H25 -0.44 3.22 -1.54
H26 -0.18 -0.38 -3.83
H27 -0.31 -1.71 -1.75

# C#CC(=O)Cc1ccc(C#N)cc1

atom x y z
C1 0.88 3.27 1.18
C2 1.39 2.19 1.32
C3 2.01 0.88 1.45
O4 2.45 0.48 2.50
C5 2.04 0.05 0.18
C6 0.65 -0.37 -0.19
C7 -0.04 0.24 -1.24
C8 -1.34 -0.14 -1.55
C9 -1.97 -1.14 -0.80
C10 -3.31 -1.53 -1.12
N11 -4.39 -1.85 -1.38
C12 -1.29 -1.76 0.25
C13 0.01 -1.37 0.55
H14 0.42 4.23 1.08
H15 2.47 0.65 -0.63
H16 2.68 -0.81 0.37
H17 0.44 1.02 -1.81
H18 -1.87 0.34 -2.36
H19 -1.78 -2.53 0.82
H20 0.54 -1.85 1.37

# CS(=O)(=O)CN(C=O)CCl

atom x y z
C1 -0.82 0.59 2.07
S2 -1.53 0.57 0.46
O3 -2.37 1.72 0.31
O4 -2.05 -0.75 0.21
C5 -0.14 0.81 -0.64
N6 0.74 -0.32 -0.67
C7 1.91 -0.28 0.04
O8 2.21 0.61 0.80
C9 0.46 -1.39 -1.56
Cl10 0.82 -0.95 -3.27
H11 -1.65 0.41 2.76
H12 -0.08 -0.20 2.15
H13 -0.38 1.57 2.25
H14 -0.58 0.99 -1.62
H15 0.41 1.69 -0.31
H16 2.55 -1.16 -0.14
H17 -0.58 -1.66 -1.52
H18 1.09 -2.25 -1.32

# C#C/C=C\[C@@H]1C[C@H]1c1ccc(C#N)cc1

atom x y z
C1 3.31 -2.79 0.75
C2 2.61 -2.41 1.66
C3 1.80 -1.98 2.75
C4 1.01 -0.89 2.69
C5 0.87 -0.02 1.52
C6 0.56 1.45 1.72
C7 -0.49 0.54 1.17
C8 -0.90 0.62 -0.26
C9 -0.95 -0.54 -1.04
C10 -1.36 -0.49 -2.36
C11 -1.70 0.74 -2.93
C12 -2.12 0.80 -4.30
N13 -2.45 0.86 -5.41
C14 -1.65 1.91 -2.17
C15 -1.24 1.84 -0.84
H16 3.92 -3.12 -0.05
H17 1.83 -2.57 3.65
H18 0.41 -0.64 3.56
H19 1.51 -0.26 0.68
H20 0.45 1.80 2.73
H21 1.03 2.14 1.04
H22 -1.28 0.27 1.85
H23 -0.67 -1.49 -0.60
H24 -1.40 -1.38 -2.96
H25 -1.91 2.85 -2.61
H26 -1.19 2.74 -0.25

# COc1ccc(C[C@@H](C=O)CCO)cc1

atom x y z
C1 -0.10 -1.93 -4.65
O2 0.54 -2.39 -3.47
C3 0.11 -1.87 -2.30
C4 0.76 -2.33 -1.15
C5 0.40 -1.85 0.10
C6 -0.61 -0.90 0.24
C7 -0.98 -0.34 1.59
C8 -0.45 1.10 1.80
C9 -1.12 1.63 3.04
O10 -0.56 1.97 4.05
C11 1.06 1.16 1.86
C12 1.62 2.53 1.50
O13 1.01 3.59 2.22
C14 -1.25 -0.45 -0.91
C15 -0.90 -0.92 -2.18
H16 0.38 -2.44 -5.47
H17 -1.16 -2.16 -4.64
H18 0.04 -0.85 -4.77
H19 1.54 -3.07 -1.26
H20 0.91 -2.22 0.98
H21 -2.07 -0.34 1.70
H22 -0.58 -0.98 2.37
H23 -0.82 1.71 0.97
H24 -2.23 1.66 2.99
H25 1.49 0.44 1.17
H26 1.39 0.89 2.87
H27 2.70 2.54 1.65
H28 1.43 2.74 0.45
H29 0.92 3.32 3.13
H30 -2.05 0.28 -0.83
H31 -1.43 -0.55 -3.04